Reaction enthalpies from bond strengths (computed, isolated molecules, 298.15 K, bond dissociation enthalpies in kcal/mol, machine-learned potential, ±0.6 kcal/mol)

CS(=O)(=O)COC(=O)C(O)CO + N → NCO + CS(=O)(=O)COC(=O)CO; broken C-C in CS(=O)(=O)COC(=O)C(O)CO 76.0, N-H in N 107.2; formed C-N in NCO 88.1, C-H in CS(=O)(=O)COC(=O)CO 83.9; ΔH 183.2 - 172.0 = 11.2 kcal/mol